**Enthalpies of homolysis (computed, gas phase, 298.15 K, machine-learned potential, ±2 kJ/mol)**

CC(=O)Nc1ncc2c(n1)CCCC2:

| bond | radicals formed | enthalpy of homolysis (kJ/mol) |
| --- | --- | --- |
| C-N | CC([NH])=O + [c]1ncc2c(n1)CCCC2 | 471 |
| C-H | CC(=O)Nc1n[c]c2c(n1)CCCC2 + [H] | 445 |
| N-H | CC(=O)[N]c1ncc2c(n1)CCCC2 + [H] | 440 |
| C-H | CC(=O)Nc1ncc2c(n1)CC[CH]C2 + [H] | 415 |
| C-H | CC(=O)Nc1ncc2c(n1)C[CH]CC2 + [H] | 413 |
| C-H | [CH2]C(=O)Nc1ncc2c(n1)CCCC2 + [H] | 410 |
| C-N | C[C]=O + [NH]c1ncc2c(n1)CCCC2 | 380 |
| C-C | [CH3] + O=[C]Nc1ncc2c(n1)CCCC2 | 369 |
| C-H | CC(=O)Nc1ncc2c(n1)[CH]CCC2 + [H] | 366 |
| C-H | CC(=O)Nc1ncc2c(n1)CCC[CH]2 + [H] | 362 |

O=C(CS)Nc1cccc(C(=O)O)c1:

| bond | radicals formed | enthalpy of homolysis (kJ/mol) |
| --- | --- | --- |
| C-H | O=C(CS)Nc1[c]c(C(=O)O)ccc1 + [H] | 480 |
| C-H | O=C(CS)Nc1cc[c]c(C(=O)O)c1 + [H] | 480 |
| C-H | O=C(CS)Nc1[c]ccc(C(=O)O)c1 + [H] | 475 |
| C-H | O=C(CS)Nc1c[c]cc(C(=O)O)c1 + [H] | 473 |
| C-N | [NH]C(=O)CS + O=C(O)c1c[c]ccc1 | 471 |
| C-O | O=[C]c1cccc(NC(=O)CS)c1 + [OH] | 459 |
| O-H | [O]C(=O)c1cccc(NC(=O)CS)c1 + [H] | 459 |
| C-C | O=C(CS)Nc1c[c]ccc1 + O=[C]O | 448 |
| N-H | O=C(CS)[N]c1cccc(C(=O)O)c1 + [H] | 415 |
| C-H | O=C([CH]S)Nc1cccc(C(=O)O)c1 + [H] | 379 |
| S-H | O=C(C[S])Nc1cccc(C(=O)O)c1 + [H] | 364 |
| C-N | O=[C]CS + [NH]c1cccc(C(=O)O)c1 | 360 |
| C-C | O=[C]Nc1cccc(C(=O)O)c1 + [CH2]S | 343 |
| C-S | [CH2]C(=O)Nc1cccc(C(=O)O)c1 + [SH] | 298 |

[N-]=[N+]=NCCC1CCC1:

| bond | radicals formed | enthalpy of homolysis (kJ/mol) |
| --- | --- | --- |
| C-H | [N-]=[N+]=NCCC1[CH]CC1 + [H] | 421 |
| C-H | [N-]=[N+]=NCCC1C[CH]C1 + [H] | 419 |
| C-H | [N-]=[N+]=NCC[C]1CCC1 + [H] | 412 |
| C-H | [N-]=[N+]=NC[CH]C1CCC1 + [H] | 412 |
| C-C | [CH2]CN=[N+]=[N-] + [CH]1CCC1 | 383 |
| C-H | [N-]=[N+]=N[CH]CC1CCC1 + [H] | 381 |
| C-C | [CH2]N=[N+]=[N-] + [CH2]C1CCC1 | 338 |
| C-N | [N]=[N+]=[N-] + [CH2]CC1CCC1 | 304 |

CC(C)C1CCCC1C:

| bond | radicals formed | enthalpy of homolysis (kJ/mol) |
| --- | --- | --- |
| C-H | [CH2]C(C)C1CCCC1C + [H] | 426 |
| C-H | [CH2]C1CCCC1C(C)C + [H] | 425 |
| C-H | CC(C)C1[CH]CCC1C + [H] | 408 |
| C-H | CC(C)C1CC[CH]C1C + [H] | 408 |
| C-H | CC(C)C1C[CH]CC1C + [H] | 405 |
| C-H | C[C](C)C1CCCC1C + [H] | 403 |
| C-H | CC(C)[C]1CCCC1C + [H] | 402 |
| C-H | C[C]1CCCC1C(C)C + [H] | 398 |
| C-C | [CH3] + C[CH]C1CCCC1C | 366 |
| C-C | CC(C)C1[CH]CCC1 + [CH3] | 360 |
| C-C | C[CH]C + CC1[CH]CCC1 | 352 |

N#CC1CCC(=O)C([N+](=O)[O-])C1:

| bond | radicals formed | enthalpy of homolysis (kJ/mol) |
| --- | --- | --- |
| C-C | [C]#N + O=C1CC[CH]CC1[N+](=O)[O-] | 494 |
| C-H | N#CC1[CH]C([N+](=O)[O-])C(=O)CC1 + [H] | 422 |
| C-H | N#CC1[CH]CC(=O)C([N+](=O)[O-])C1 + [H] | 421 |
| C-H | N#CC1CCC(=O)[C]([N+](=O)[O-])C1 + [H] | 399 |
| C-H | N#CC1C[CH]C(=O)C([N+](=O)[O-])C1 + [H] | 386 |
| C-H | N#C[C]1CCC(=O)C([N+](=O)[O-])C1 + [H] | 384 |
| C-N | N#CC1C[CH]C(=O)CC1 + O=[N+][O-] | 206 |

COP(=O)(OC)Oc1ccc(C=O)cc1:

| bond | radicals formed | enthalpy of homolysis (kJ/mol) |
| --- | --- | --- |
| C-H | COP(=O)(OC)Oc1[c]cc(C=O)cc1 + [H] | 481 |
| C-H | COP(=O)(OC)Oc1c[c]c(C=O)cc1 + [H] | 474 |
| O-P | C[O] + CO[P](=O)Oc1ccc(C=O)cc1 | 472 |
| C-O | COP([O])(=O)OC + O=Cc1cc[c]cc1 | 442 |
| C-H | [CH2]OP(=O)(OC)Oc1ccc(C=O)cc1 + [H] | 419 |
| C-C | COP(=O)(OC)Oc1cc[c]cc1 + [CH]=O | 418 |
| O-P | CO[P](=O)OC + [O]c1ccc(C=O)cc1 | 386 |
| C-O | [CH3] + COP([O])(=O)Oc1ccc(C=O)cc1 | 381 |
| C-H | COP(=O)(OC)Oc1ccc([C]=O)cc1 + [H] | 381 |

CSc1cc(C(=O)OCN2CCCCC2)ccc1NN:

| bond | radicals formed | enthalpy of homolysis (kJ/mol) |
| --- | --- | --- |
| C-H | CSc1cc(C(=O)OCN2CCCCC2)[c]cc1NN + [H] | 480 |
| C-H | CSc1[c]c(C(=O)OCN2CCCCC2)ccc1NN + [H] | 477 |
| C-H | CSc1cc(C(=O)OCN2CCCCC2)c[c]c1NN + [H] | 471 |
| C-C | CSc1c[c]ccc1NN + O=[C]OCN1CCCCC1 | 453 |
| C-H | CSc1cc(C(=O)OCN2C[CH]CCC2)ccc1NN + [H] | 420 |
| C-O | CSc1cc([C]=O)ccc1NN + [O]CN1CCCCC1 | 420 |
| C-H | CSc1cc(C(=O)OCN2CC[CH]CC2)ccc1NN + [H] | 415 |
| C-H | CSc1cc(C(=O)O[CH]N2CCCCC2)ccc1NN + [H] | 407 |
| C-H | [CH2]Sc1cc(C(=O)OCN2CCCCC2)ccc1NN + [H] | 399 |
| C-H | CSc1cc(C(=O)OCN2[CH]CCCC2)ccc1NN + [H] | 390 |
| C-S | C[S] + NNc1[c]cc(C(=O)OCN2CCCCC2)cc1 | 372 |
| C-N | CSc1[c]ccc(C(=O)OCN2CCCCC2)c1 + [NH]N | 364 |
| C-O | CSc1cc(C([O])=O)ccc1NN + [CH2]N1CCCCC1 | 359 |
| C-N | [CH2]OC(=O)c1ccc(NN)c(SC)c1 + C1CC[N]CC1 | 357 |
| N-H | CSc1cc(C(=O)OCN2CCCCC2)ccc1N[NH] + [H] | 341 |
| N-H | CSc1cc(C(=O)OCN2CCCCC2)ccc1[N]N + [H] | 339 |
| C-S | [CH3] + NNc1ccc(C(=O)OCN2CCCCC2)cc1[S] | 266 |
| N-N | CSc1cc(C(=O)OCN2CCCCC2)ccc1[NH] + [NH2] | 237 |